**Geometry and vibrations, computed (isolated molecules, Å, at the energy minimum)**

S[C@@H]1C=C(Br)C1, C4H5BrS:

Frequencies (harmonic, cm-1): 82, 201, 243, 292, 350, 378, 450, 631, 823, 890, 899, 925, 982, 1027, 1101, 1136, 1177, 1200, 1269, 1283, 1482, 1618, 2692, 3073, 3086, 3135, 3238
Zero-point energy: 48.1 kcal/mol
Entropy at 298.15 K (vibrations below 60 cm^-1 counted as 60): 350.5 J/(mol K)
Rotational constants (GHz): 8.080, 0.673, 0.661

11
C4H5BrS
C 0.114 -0.984 0.384
C -0.433 1.065 0.244
H 1.094 -1.366 0.107
H -0.505 -1.789 0.778
C 0.119 0.292 1.185
S 0.289 0.049 -2.311
H -1.573 -0.390 -0.955
C -0.552 -0.095 -0.719
Br 0.700 0.620 2.927
H -0.703 2.106 0.171
H 1.449 0.492 -1.810

[SiH3]C1=C[C@@H]([C@@H]2CO2)C1, C6H10OSi:

Frequencies (harmonic, cm-1): 65, 67, 108, 172, 217, 250, 309, 400, 484, 513, 658, 663, 776, 852, 872, 902, 919, 944, 954, 960, 970, 978, 1005, 1078, 1106, 1128, 1156, 1174, 1194, 1213, 1222, 1260, 1287, 1292, 1457, 1478, 1533, 1603, 2248, 2250, 2257, 3056, 3066, 3109, 3112, 3116, 3180, 3204
Zero-point energy: 88.4 kcal/mol
Entropy at 298.15 K (vibrations below 60 cm^-1 counted as 60): 392.3 J/(mol K)
Rotational constants (GHz): 6.363, 0.721, 0.688

18
C6H10OSi
C -0.901 -0.063 1.594
H 0.056 -1.736 -3.462
C -0.054 0.884 -0.612
C -1.340 0.744 2.730
Si 0.715 -0.463 -3.108
H 0.961 0.933 1.356
H 2.144 -0.572 -3.464
H -1.639 -0.684 1.094
C 0.275 0.330 0.758
H 0.514 -1.816 0.149
H -0.578 1.778 -0.925
H 0.099 0.639 -3.871
C 0.963 -0.837 -0.020
H 2.040 -0.907 0.127
C 0.526 -0.121 -1.299
H -2.375 0.717 3.044
O -0.615 -0.472 2.934
H -0.791 1.646 2.975

[SiH3]C1=C[C@@H]([C@H]2CO2)C1, C6H10OSi:

Frequencies (harmonic, cm-1): 61, 72, 108, 170, 217, 251, 308, 393, 492, 512, 656, 665, 776, 854, 882, 899, 914, 941, 950, 956, 971, 982, 1017, 1083, 1102, 1124, 1155, 1172, 1194, 1214, 1234, 1253, 1287, 1294, 1457, 1478, 1533, 1603, 2246, 2249, 2259, 3051, 3065, 3107, 3108, 3119, 3188, 3204
Zero-point energy: 88.4 kcal/mol
Entropy at 298.15 K (vibrations below 60 cm^-1 counted as 60): 392.4 J/(mol K)
Rotational constants (GHz): 6.313, 0.723, 0.688

18
C6H10OSi
C -0.623 -0.789 -0.485
H 2.676 -0.002 -2.990
H -2.282 1.526 2.817
O -0.163 1.389 2.691
C 0.690 -0.415 -1.175
C 1.232 0.049 -0.031
C -0.665 0.939 1.430
H 0.184 -1.001 1.601
H -1.574 -0.144 3.115
H 0.424 0.217 -3.824
H -1.498 -0.231 -0.821
H 1.308 -1.953 -3.355
H -0.892 1.745 0.738
C 0.023 -0.246 0.831
Si 1.306 -0.544 -2.915
C -1.477 0.824 2.639
H -0.863 -1.851 -0.472
H 2.193 0.486 0.205

[SiH3]C1=C[C@@H](Cl)C1, C4H7ClSi:

Frequencies (harmonic, cm-1): 78, 109, 157, 262, 319, 381, 491, 632, 657, 687, 868, 895, 932, 955, 957, 969, 985, 1022, 1114, 1122, 1214, 1218, 1256, 1278, 1478, 1600, 2253, 2256, 2264, 3065, 3114, 3129, 3204
Zero-point energy: 58.5 kcal/mol
Entropy at 298.15 K (vibrations below 60 cm^-1 counted as 60): 356.4 J/(mol K)
Rotational constants (GHz): 8.046, 0.977, 0.944

13
C4H7ClSi
H -1.383 -0.321 -2.137
C 0.446 -0.739 -0.907
H 1.486 -0.591 -1.188
C 0.003 0.044 0.332
H -0.112 -1.411 2.642
H 1.816 -0.018 2.380
H -1.394 1.728 -0.134
Cl 0.205 1.172 -2.984
C -0.528 0.182 -1.693
C -0.776 0.878 -0.387
H 0.204 -1.801 -0.927
Si 0.362 -0.105 2.144
H -0.329 0.982 2.860

[SiH3][C@@H]1C=C(Cl)C1, C4H7ClSi:

Frequencies (harmonic, cm-1): 84, 137, 193, 292, 316, 396, 472, 589, 652, 716, 840, 900, 915, 940, 954, 961, 968, 992, 1084, 1150, 1172, 1198, 1228, 1272, 1478, 1627, 2245, 2249, 2252, 3056, 3061, 3122, 3228
Zero-point energy: 58.2 kcal/mol
Entropy at 298.15 K (vibrations below 60 cm^-1 counted as 60): 352.0 J/(mol K)
Rotational constants (GHz): 7.176, 1.037, 1.014

13
C4H7ClSi
H -1.177 1.853 -0.479
Si 0.656 -0.611 1.611
C -0.360 -0.833 -1.075
H -1.614 -0.269 0.650
H 0.534 -2.029 2.006
Cl 0.338 0.793 -3.252
H 0.561 1.739 -0.103
C -0.108 0.341 -1.664
C -0.589 -0.183 0.282
H -0.379 -1.857 -1.414
C -0.316 1.188 -0.442
H 2.010 -0.367 1.075
H 0.444 0.234 2.804

BrC1=CCCC1, C5H7Br:

Frequencies (harmonic, cm-1): 132, 202, 244, 347, 422, 631, 810, 812, 850, 904, 920, 966, 1036, 1064, 1074, 1159, 1229, 1238, 1270, 1324, 1333, 1357, 1489, 1496, 1514, 1667, 3031, 3041, 3066, 3086, 3098, 3123, 3220
Zero-point energy: 67.4 kcal/mol
Entropy at 298.15 K (vibrations below 60 cm^-1 counted as 60): 332.7 J/(mol K)
Rotational constants (GHz): 7.238, 1.209, 1.060

13
C5H7Br
Br -1.737 0.639 -2.541
H 1.436 -1.423 0.253
C 0.091 0.059 1.161
C 1.230 -0.350 0.203
H -0.001 -0.612 2.013
H 0.291 1.058 1.545
H 2.163 0.164 0.431
H 1.269 0.016 -2.063
H -1.768 -0.823 0.368
H -1.851 0.921 0.565
C 0.686 0.007 -1.155
C -1.187 0.099 0.301
C -0.621 0.245 -1.081